Cup cut from zinc sulfide, Zn21S21, heated, 1.5 ps at each temperature, calculated

| temperature (K) | bonds left from before heating | pieces | outcome |
| --- | --- | --- | --- |
| 300 | 98% | 1 | bends but holds |
| 700 | 95% | 1 | bends but holds |
| 1100 | 91% | 1 | bends but holds |
| 1600 | 75% | 1 | rearranges |
| 2200 | 62% | 1 | loses its order |

Ring cut from gold, Au60

Root-mean-square spreads of the atoms along three axes (Å): as cut 5.1 × 4.7 × 1.5, relaxed 3.8 × 3.1 × 1.8

Energy released: 26.9 eV, error not measured

Snowman cut from silicon carbide, C24H56Si27, heated, 1.5 ps at each temperature

| temperature (K) | bonds left from before heating | pieces | outcome |
| --- | --- | --- | --- |
| 300 | 100% | 1 | holds its shape |
| 700 | 100% | 1 | holds its shape |
| 1100 | 100% | 1 | holds its shape |
| 1600 | 100% | 1 | holds its shape |
| 2200 | 100% | 1 | holds its shape |

Starfish cut from silicon, H22Si17, heated, 1.5 ps at each temperature

temperature (K)  bonds left from before heating  pieces  outcome
300              100%                            1       holds its shape
700              100%                            1       holds its shape
1100             100%                            1       holds its shape
1600             100%                            1       holds its shape
2200             100%                            1       holds its shape